# Bond strengths of O=C(CCO)Nc1cccc(O)c1, computed (gas phase, 298.15 K, machine-learned potential, ±2 kJ/mol)

bond: radicals formed, bond dissociation enthalpy (kJ/mol)
- C-H: O=C(CCO)Nc1cc[c]c(O)c1 + hydrogen atom ([H]), 480
- C-H: O=C(CCO)Nc1[c]ccc(O)c1 + hydrogen atom ([H]), 478
- C-H: O=C(CCO)Nc1[c]c(O)ccc1 + hydrogen atom ([H]), 475
- C-H: O=C(CCO)Nc1c[c]cc(O)c1 + hydrogen atom ([H]), 473
- C-O: O=C(CCO)Nc1c[c]ccc1 + hydroxyl radical ([OH]), 470
- C-N: [NH]C(=O)CCO + Oc1c[c]ccc1, 468
- O-H: [O]CCC(=O)Nc1cccc(O)c1 + hydrogen atom ([H]), 447
- N-H: O=C(CCO)[N]c1cccc(O)c1 + hydrogen atom ([H]), 405
- C-O: [CH2]CC(=O)Nc1cccc(O)c1 + hydroxyl radical ([OH]), 403
- C-H: O=C([CH]CO)Nc1cccc(O)c1 + hydrogen atom ([H]), 400
- C-H: O=C(C[CH]O)Nc1cccc(O)c1 + hydrogen atom ([H]), 394
- C-C: O=[C]Nc1cccc(O)c1 + [CH2]CO, 378
- O-H: [O]c1cccc(NC(=O)CCO)c1 + hydrogen atom ([H]), 371
- C-N: O=[C]CCO + [NH]c1cccc(O)c1, 357
- C-C: [CH2]C(=O)Nc1cccc(O)c1 + [CH2]O, 357